## Enthalpies of homolysis, calculated (isolated molecules, 298.15 K, from a machine-learned potential, ±0.5 kcal/mol)

### C#Cc1nc(C(C)C)co1

bond	radicals formed	enthalpy of homolysis (kcal/mol)
C-C	[C]#C + CC(C)c1co[c]n1	143.0
C-H	[C]#Cc1nc(C(C)C)co1 + hydrogen atom, [H]	130.6
C-H	C#Cc1nc(C(C)C)[c]o1 + hydrogen atom, [H]	121.2
C-C	C#Cc1n[c]co1 + isopropyl radical, C[CH]C	109.9
C-H	C#Cc1nc(C([CH2])C)co1 + hydrogen atom, [H]	102.6
C-H	C#Cc1nc([C](C)C)co1 + hydrogen atom, [H]	86.6
C-C	C#Cc1nc([CH]C)co1 + methyl radical, [CH3]	78.3

### CC(C)(C)CC(=O)C=CCc1ccccc1

bond	radicals formed	enthalpy of homolysis (kcal/mol)
C-H	CC(C)(C)CC(=O)C=CCc1cc[c]cc1 + hydrogen atom, [H]	112.9
C-H	CC(C)(C)CC(=O)C=CCc1[c]cccc1 + hydrogen atom, [H]	112.8
C-H	CC(C)(C)CC(=O)C=CCc1c[c]ccc1 + hydrogen atom, [H]	112.6
C-H	CC(C)(C)CC(=O)[C]=CCc1ccccc1 + hydrogen atom, [H]	109.0
C-H	CC(C)(C)CC(=O)C=[C]Cc1ccccc1 + hydrogen atom, [H]	108.2
C-H	[CH2]C(C)(C)CC(=O)C=CCc1ccccc1 + hydrogen atom, [H]	102.4
C-C	CC(C)(C)C[C]=O + [CH]=CCc1ccccc1	96.2
C-H	CC(C)(C)[CH]C(=O)C=CCc1ccccc1 + hydrogen atom, [H]	91.7
C-C	[CH]=CC(=O)CC(C)(C)C + benzyl radical, [CH2]c1ccccc1	89.6
C-C	methyl radical, [CH3] + C[C](C)CC(=O)C=CCc1ccccc1	85.8
C-C	[CH2]C=CC(=O)CC(C)(C)C + phenyl radical, [c]1ccccc1	85.7
C-C	[CH2]C(C)(C)C + O=[C]C=CCc1ccccc1	83.1
C-C	tert-butyl radical, C[C](C)C + [CH2]C(=O)C=CCc1ccccc1	80.1
C-H	CC(C)(C)CC(=O)C=C[CH]c1ccccc1 + hydrogen atom, [H]	79.3

### C=Cc1cccc([N+](=O)[O-])c1

bond	radicals formed	enthalpy of homolysis (kcal/mol)
C-C	vinyl radical, [CH]=C + O=[N+]([O-])c1c[c]ccc1	116.7
C-H	C=Cc1cc[c]c([N+](=O)[O-])c1 + hydrogen atom, [H]	115.9
C-H	C=Cc1[c]c([N+](=O)[O-])ccc1 + hydrogen atom, [H]	115.0
C-H	C=Cc1c[c]cc([N+](=O)[O-])c1 + hydrogen atom, [H]	113.5
C-H	C=Cc1[c]ccc([N+](=O)[O-])c1 + hydrogen atom, [H]	112.8
C-H	[CH]=Cc1cccc([N+](=O)[O-])c1 + hydrogen atom, [H]	111.1
C-H	C=[C]c1cccc([N+](=O)[O-])c1 + hydrogen atom, [H]	103.8
C-N	C=Cc1c[c]ccc1 + O=[N+][O-]	73.5

### FC(F)(F)c1c[nH]c(Br)n1

bond	radicals formed	enthalpy of homolysis (kcal/mol)
C-H	FC(F)(F)c1[c][nH]c(Br)n1 + hydrogen atom, [H]	122.0
C-F	fluorine atom, [F] + F[C](F)c1c[nH]c(Br)n1	121.6
C-C	F[C](F)F + Brc1n[c]c[nH]1	115.2
N-H	FC(F)(F)C1=C[N]C(Br)=N1 + hydrogen atom, [H]	96.8
C-Br	FC(F)(F)c1c[nH][c]n1 + bromine atom, [Br]	84.0